**Molecules in contact, calculated (gas phase, best geometry found, against the relaxed molecules far apart, machine-learned potential, ±0.4 kJ/mol)**

| pair | interaction energy (kJ/mol) | closest contact |
| --- | --- | --- |
| C[P@@H]CC(C)=O with Nc1ccccc1 | -25 | H···H 2.88 Å |